Reaction thermochemistry (calculated, gas phase, 298.15 K, machine-learned potential, ±0.02 eV)

reaction: heat of reaction (eV)
N#CC(N)([SiH3])C(N)Cl + Cl = N#CC(N)([SiH3])CN + ClCl: 1.497
COC(O)CC(N)C#N = N#CC(N)CC=O + CO: 0.560
C=C(N)C#N + O = N#CC(N)CO: -0.217
C=CC(C)(O)C#N = C#CC(C)(O)C#N + [H][H]: 2.000